Enthalpies of homolysis (computed, isolated molecules, 298.15 K, some bonds left out, ±3 kJ/mol):

C=CCNS(=O)(=O)c1cccc(CC)c1

bond: radicals formed; enthalpy of homolysis (kJ/mol)
C-C: [CH]=C (vinyl radical) + [CH2]NS(=O)(=O)c1cccc(CC)c1; 402
C-N: [CH2]C=C (allyl radical) + CCc1cccc(S([NH])(=O)=O)c1; 314
N-S: C=CC[NH] + CCc1cccc([S](=O)=O)c1; 313
C-S: C=CCN[S](=O)=O + CCc1c[c]ccc1; 358
C-C: C=CCNS(=O)(=O)c1c[c]ccc1 + [CH2]C (ethyl radical); 432
C-C: [CH2]c1cccc(S(=O)(=O)NCC=C)c1 + [CH3] (methyl radical); 327
C-H: [CH]=CCNS(=O)(=O)c1cccc(CC)c1 + [H] (hydrogen atom); 467
C-H: C=[C]CNS(=O)(=O)c1cccc(CC)c1 + [H] (hydrogen atom); 461
C-H: C=C[CH]NS(=O)(=O)c1cccc(CC)c1 + [H] (hydrogen atom); 338
N-H: C=CC[N]S(=O)(=O)c1cccc(CC)c1 + [H] (hydrogen atom); 434
C-H: C=CCNS(=O)(=O)c1[c]ccc(CC)c1 + [H] (hydrogen atom); 479
C-H: C=CCNS(=O)(=O)c1c[c]cc(CC)c1 + [H] (hydrogen atom); 473
C-H: C=CCNS(=O)(=O)c1cc[c]c(CC)c1 + [H] (hydrogen atom); 472
C-H: C=CCNS(=O)(=O)c1cccc([CH]C)c1 + [H] (hydrogen atom); 367
C-H: [CH2]Cc1cccc(S(=O)(=O)NCC=C)c1 + [H] (hydrogen atom); 426
C-H: C=CCNS(=O)(=O)c1[c]c(CC)ccc1 + [H] (hydrogen atom); 477

C=CCNS(=O)(=O)c1cccc(CN)c1

C-C: [CH]=C (vinyl radical) + [CH2]NS(=O)(=O)c1cccc(CN)c1; 401
C-N: [CH2]C=C (allyl radical) + [NH]S(=O)(=O)c1cccc(CN)c1; 315
N-S: C=CC[NH] + NCc1cccc([S](=O)=O)c1; 312
C-S: C=CCN[S](=O)=O + NCc1c[c]ccc1; 358
C-C: C=CCNS(=O)(=O)c1c[c]ccc1 + [CH2]N; 402
C-N: [CH2]c1cccc(S(=O)(=O)NCC=C)c1 + [NH2] (amino radical); 308
C-H: [CH]=CCNS(=O)(=O)c1cccc(CN)c1 + [H] (hydrogen atom); 466
C-H: C=[C]CNS(=O)(=O)c1cccc(CN)c1 + [H] (hydrogen atom); 460
C-H: C=C[CH]NS(=O)(=O)c1cccc(CN)c1 + [H] (hydrogen atom); 339
N-H: C=CC[N]S(=O)(=O)c1cccc(CN)c1 + [H] (hydrogen atom); 424
C-H: C=CCNS(=O)(=O)c1[c]ccc(CN)c1 + [H] (hydrogen atom); 478
C-H: C=CCNS(=O)(=O)c1c[c]cc(CN)c1 + [H] (hydrogen atom); 472
C-H: C=CCNS(=O)(=O)c1cc[c]c(CN)c1 + [H] (hydrogen atom); 473
C-H: C=CCNS(=O)(=O)c1cccc([CH]N)c1 + [H] (hydrogen atom); 333
N-H: C=CCNS(=O)(=O)c1cccc(C[NH])c1 + [H] (hydrogen atom); 418
C-H: C=CCNS(=O)(=O)c1[c]c(CN)ccc1 + [H] (hydrogen atom); 477

C=CCNS(=O)(=O)c1cccc(Cl)c1

C-C: [CH]=C (vinyl radical) + [CH2]NS(=O)(=O)c1cccc(Cl)c1; 402
C-N: [CH2]C=C (allyl radical) + [NH]S(=O)(=O)c1cccc(Cl)c1; 315
N-S: C=CC[NH] + O=[S](=O)c1cccc(Cl)c1; 315
C-S: C=CCN[S](=O)=O + Clc1c[c]ccc1; 353
C-Cl: C=CCNS(=O)(=O)c1c[c]ccc1 + [Cl] (chlorine atom); 403
C-H: [CH]=CCNS(=O)(=O)c1cccc(Cl)c1 + [H] (hydrogen atom); 468
C-H: C=[C]CNS(=O)(=O)c1cccc(Cl)c1 + [H] (hydrogen atom); 461
C-H: C=C[CH]NS(=O)(=O)c1cccc(Cl)c1 + [H] (hydrogen atom); 339
N-H: C=CC[N]S(=O)(=O)c1cccc(Cl)c1 + [H] (hydrogen atom); 426
C-H: C=CCNS(=O)(=O)c1[c]ccc(Cl)c1 + [H] (hydrogen atom); 481
C-H: C=CCNS(=O)(=O)c1c[c]cc(Cl)c1 + [H] (hydrogen atom); 474
C-H: C=CCNS(=O)(=O)c1cc[c]c(Cl)c1 + [H] (hydrogen atom); 481
C-H: C=CCNS(=O)(=O)c1[c]c(Cl)ccc1 + [H] (hydrogen atom); 485

C=CCNS(=O)(=O)c1cccc(F)c1

C-C: [CH]=C (vinyl radical) + [CH2]NS(=O)(=O)c1cccc(F)c1; 402
C-N: [CH2]C=C (allyl radical) + [NH]S(=O)(=O)c1cccc(F)c1; 315
N-S: C=CC[NH] + O=[S](=O)c1cccc(F)c1; 315
C-S: C=CCN[S](=O)=O + Fc1c[c]ccc1; 353
C-F: C=CCNS(=O)(=O)c1c[c]ccc1 + [F] (fluorine atom); 527
C-H: [CH]=CCNS(=O)(=O)c1cccc(F)c1 + [H] (hydrogen atom); 467
C-H: C=[C]CNS(=O)(=O)c1cccc(F)c1 + [H] (hydrogen atom); 461
C-H: C=C[CH]NS(=O)(=O)c1cccc(F)c1 + [H] (hydrogen atom); 339
N-H: C=CC[N]S(=O)(=O)c1cccc(F)c1 + [H] (hydrogen atom); 426
C-H: C=CCNS(=O)(=O)c1[c]ccc(F)c1 + [H] (hydrogen atom); 482
C-H: C=CCNS(=O)(=O)c1c[c]cc(F)c1 + [H] (hydrogen atom); 475
C-H: C=CCNS(=O)(=O)c1cc[c]c(F)c1 + [H] (hydrogen atom); 484
C-H: C=CCNS(=O)(=O)c1[c]c(F)ccc1 + [H] (hydrogen atom); 489

C=CCNS(=O)(=O)c1cccc(N(C)C)c1

C-C: [CH]=C (vinyl radical) + [CH2]NS(=O)(=O)c1cccc(N(C)C)c1; 402
C-N: [CH2]C=C (allyl radical) + CN(C)c1cccc(S([NH])(=O)=O)c1; 313
N-S: C=CC[NH] + CN(C)c1cccc([S](=O)=O)c1; 312
C-S: C=CCN[S](=O)=O + CN(C)c1c[c]ccc1; 360
C-N: C=CCNS(=O)(=O)c1c[c]ccc1 + C[N]C; 402
C-N: C=CCNS(=O)(=O)c1cccc([N]C)c1 + [CH3] (methyl radical); 299
C-H: [CH]=CCNS(=O)(=O)c1cccc(N(C)C)c1 + [H] (hydrogen atom); 466
C-H: C=[C]CNS(=O)(=O)c1cccc(N(C)C)c1 + [H] (hydrogen atom); 460
C-H: C=C[CH]NS(=O)(=O)c1cccc(N(C)C)c1 + [H] (hydrogen atom); 338
N-H: C=CC[N]S(=O)(=O)c1cccc(N(C)C)c1 + [H] (hydrogen atom); 426
C-H: C=CCNS(=O)(=O)c1[c]ccc(N(C)C)c1 + [H] (hydrogen atom); 483
C-H: C=CCNS(=O)(=O)c1c[c]cc(N(C)C)c1 + [H] (hydrogen atom); 471
C-H: C=CCNS(=O)(=O)c1cc[c]c(N(C)C)c1 + [H] (hydrogen atom); 467
C-H: [CH2]N(C)c1cccc(S(=O)(=O)NCC=C)c1 + [H] (hydrogen atom); 380
C-H: C=CCNS(=O)(=O)c1[c]c(N(C)C)ccc1 + [H] (hydrogen atom); 472

C=CCNS(=O)(=O)c1cccc(NC(C)=O)c1

C-C: [CH]=C (vinyl radical) + [CH2]NS(=O)(=O)c1cccc(NC(C)=O)c1; 401
C-N: [CH2]C=C (allyl radical) + CC(=O)Nc1cccc(S([NH])(=O)=O)c1; 314
N-S: C=CC[NH] + CC(=O)Nc1cccc([S](=O)=O)c1; 313
C-S: C=CCN[S](=O)=O + CC(=O)Nc1c[c]ccc1; 358
C-N: C=CCNS(=O)(=O)c1c[c]ccc1 + CC([NH])=O; 462
C-N: C=CCNS(=O)(=O)c1cccc([NH])c1 + C[C]=O (acetyl radical); 353
C-C: C=CCNS(=O)(=O)c1cccc(N[C]=O)c1 + [CH3] (methyl radical); 371
C-H: [CH]=CCNS(=O)(=O)c1cccc(NC(C)=O)c1 + [H] (hydrogen atom); 467
C-H: C=[C]CNS(=O)(=O)c1cccc(NC(C)=O)c1 + [H] (hydrogen atom); 460
C-H: C=C[CH]NS(=O)(=O)c1cccc(NC(C)=O)c1 + [H] (hydrogen atom); 338
N-H: C=CC[N]S(=O)(=O)c1cccc(NC(C)=O)c1 + [H] (hydrogen atom); 425
C-H: C=CCNS(=O)(=O)c1[c]ccc(NC(C)=O)c1 + [H] (hydrogen atom); 480
C-H: C=CCNS(=O)(=O)c1c[c]cc(NC(C)=O)c1 + [H] (hydrogen atom); 473
N-H: C=CCNS(=O)(=O)c1cccc([N]C(C)=O)c1 + [H] (hydrogen atom); 408
C-H: [CH2]C(=O)Nc1cccc(S(=O)(=O)NCC=C)c1 + [H] (hydrogen atom); 412
C-H: C=CCNS(=O)(=O)c1[c]c(NC(C)=O)ccc1 + [H] (hydrogen atom); 480

C=CCNS(=O)(=O)c1cccc(OC)c1

C-C: [CH]=C (vinyl radical) + [CH2]NS(=O)(=O)c1cccc(OC)c1; 401
C-N: [CH2]C=C (allyl radical) + COc1cccc(S([NH])(=O)=O)c1; 314
N-S: C=CC[NH] + COc1cccc([S](=O)=O)c1; 313
C-S: C=CCN[S](=O)=O + COc1c[c]ccc1; 358
C-O: C=CCNS(=O)(=O)c1c[c]ccc1 + C[O] (methoxy radical); 430
C-O: C=CCNS(=O)(=O)c1cccc([O])c1 + [CH3] (methyl radical); 283
C-H: [CH]=CCNS(=O)(=O)c1cccc(OC)c1 + [H] (hydrogen atom); 467
C-H: C=[C]CNS(=O)(=O)c1cccc(OC)c1 + [H] (hydrogen atom); 460
C-H: C=C[CH]NS(=O)(=O)c1cccc(OC)c1 + [H] (hydrogen atom); 338
N-H: C=CC[N]S(=O)(=O)c1cccc(OC)c1 + [H] (hydrogen atom); 434
C-H: C=CCNS(=O)(=O)c1[c]ccc(OC)c1 + [H] (hydrogen atom); 482
C-H: C=CCNS(=O)(=O)c1c[c]cc(OC)c1 + [H] (hydrogen atom); 473
C-H: C=CCNS(=O)(=O)c1cc[c]c(OC)c1 + [H] (hydrogen atom); 477
C-H: [CH2]Oc1cccc(S(=O)(=O)NCC=C)c1 + [H] (hydrogen atom); 412
C-H: C=CCNS(=O)(=O)c1[c]c(OC)ccc1 + [H] (hydrogen atom); 478

C=CCNS(=O)(=O)c1cccc(S)c1

C-C: [CH]=C (vinyl radical) + [CH2]NS(=O)(=O)c1cccc(S)c1; 402
C-N: [CH2]C=C (allyl radical) + [NH]S(=O)(=O)c1cccc(S)c1; 324
N-S: C=CC[NH] + O=[S](=O)c1cccc(S)c1; 314
C-S: C=CCN[S](=O)=O + Sc1c[c]ccc1; 355
C-S: C=CCNS(=O)(=O)c1c[c]ccc1 + [SH] (sulfanyl radical); 368
C-H: [CH]=CCNS(=O)(=O)c1cccc(S)c1 + [H] (hydrogen atom); 467
C-H: C=[C]CNS(=O)(=O)c1cccc(S)c1 + [H] (hydrogen atom); 461
C-H: C=C[CH]NS(=O)(=O)c1cccc(S)c1 + [H] (hydrogen atom); 339
N-H: C=CC[N]S(=O)(=O)c1cccc(S)c1 + [H] (hydrogen atom); 426
C-H: C=CCNS(=O)(=O)c1[c]ccc(S)c1 + [H] (hydrogen atom); 481
C-H: C=CCNS(=O)(=O)c1c[c]cc(S)c1 + [H] (hydrogen atom); 474
C-H: C=CCNS(=O)(=O)c1cc[c]c(S)c1 + [H] (hydrogen atom); 474
S-H: C=CCNS(=O)(=O)c1cccc([S])c1 + [H] (hydrogen atom); 341
C-H: C=CCNS(=O)(=O)c1[c]c(S)ccc1 + [H] (hydrogen atom); 479